Calculated conformers (isolated molecules, atoms numbered as in the SMILES, hydrogens last, from a machine-learned potential, ±0.1 kcal/mol)

CCc1cccc(/C=C\CF)c1

{"conformer": "1", "shape": "C1-C2-C3-C4 -102°; C6-C7-C8-C9 143°; C8-C9-C10-F11 96°", "delta_e_kcal_per_mol": 0.00}
{"conformer": "2", "shape": "C1-C2-C3-C4 82°; C6-C7-C8-C9 143°; C8-C9-C10-F11 96°", "delta_e_kcal_per_mol": 0.10}
{"conformer": "3", "shape": "C1-C2-C3-C4 78°; C6-C7-C8-C9 -145°; C8-C9-C10-F11 -94°", "delta_e_kcal_per_mol": 0.12}
{"conformer": "4", "shape": "C1-C2-C3-C4 91°; C6-C7-C8-C9 38°; C8-C9-C10-F11 -95°", "delta_e_kcal_per_mol": 0.26}

Sc1nccc(-c2ccco2)n1

{"conformer": "1", "shape": "H13-S1-C2-N3 0°; C5-C6-C7-C8 180°", "delta_e_kcal_per_mol": 0.00}
{"conformer": "2", "shape": "H13-S1-C2-N3 179°; C5-C6-C7-C8 -180°", "delta_e_kcal_per_mol": 0.19}
{"conformer": "3", "shape": "H13-S1-C2-N3 -180°; C5-C6-C7-C8 0°", "delta_e_kcal_per_mol": 2.60}
{"conformer": "4", "shape": "H13-S1-C2-N3 0°; C5-C6-C7-C8 0°", "delta_e_kcal_per_mol": 2.67}

O=[N+]([O-])c1ccc(C2CCC2)s1

{"conformer": "1", "shape": "O1-N2-C4-C5 0°; C6-C7-C8-C9 127°", "delta_e_kcal_per_mol": 0.00}
{"conformer": "2", "shape": "O1-N2-C4-C5 180°; C6-C7-C8-C9 51°", "delta_e_kcal_per_mol": 0.50}
{"conformer": "3", "shape": "O1-N2-C4-C5 0°; C6-C7-C8-C9 -130°", "delta_e_kcal_per_mol": 1.30}
{"conformer": "4", "shape": "O1-N2-C4-C5 -1°; C6-C7-C8-C9 84°", "delta_e_kcal_per_mol": 1.44}
{"conformer": "5", "shape": "O1-N2-C4-C5 1°; C6-C7-C8-C9 147°", "delta_e_kcal_per_mol": 1.65}

COC(=O)c1ncc(C(C)C)cn1

{"conformer": "1", "shape": "C1-O2-C3-O4 -1°; O2-C3-C5-N6 169°; C7-C8-C9-C10 118°", "delta_e_kcal_per_mol": 0.00}
{"conformer": "2", "shape": "C1-O2-C3-O4 0°; O2-C3-C5-N6 -180°; C7-C8-C9-C10 62°", "delta_e_kcal_per_mol": 0.00}
{"conformer": "3", "shape": "C1-O2-C3-O4 -176°; O2-C3-C5-N6 -112°; C7-C8-C9-C10 118°", "delta_e_kcal_per_mol": 6.15}
{"conformer": "4", "shape": "C1-O2-C3-O4 175°; O2-C3-C5-N6 -72°; C7-C8-C9-C10 122°", "delta_e_kcal_per_mol": 6.16}